**Calculated conformers (gas phase, atoms numbered as in the SMILES, hydrogens last, machine-learned potential, ±0.004 eV)**

**O=[N+]([O-])c1ccc(/N=C\C=C\C(F)(F)F)cc1**

conformer: shape | ΔE (eV)
1: O1-N2-C4-C5 0°; C6-C7-N8-C9 119°; N8-C9-C10-C11 175°; C10-C11-C12-F13 -2° | 0.000
2: O1-N2-C4-C5 -180°; C6-C7-N8-C9 82°; N8-C9-C10-C11 -180°; C10-C11-C12-F13 -121° | 0.001
3: O1-N2-C4-C5 0°; C6-C7-N8-C9 -91°; N8-C9-C10-C11 180°; C10-C11-C12-F13 -121° | 0.002
4: O1-N2-C4-C5 178°; C6-C7-N8-C9 71°; N8-C9-C10-C11 31°; C10-C11-C12-F13 121° | 0.145

**NC[C@H](CC(=O)O)Cc1ccc([N+](=O)[O-])cc1**

1: H18-N1-C2-C3 68°; N1-C2-C3-C4 -177°; C2-C3-C4-C5 173°; C3-C4-C5-O6 110°; C4-C5-O7-H25 179° | 0.000
2: H18-N1-C2-C3 168°; N1-C2-C3-C4 -59°; C2-C3-C4-C5 -67°; C3-C4-C5-O6 -3°; C4-C5-O7-H25 180° | 0.016
3: H18-N1-C2-C3 74°; N1-C2-C3-C4 -168°; C2-C3-C4-C5 -60°; C3-C4-C5-O6 -77°; C4-C5-O7-H25 -179° | 0.036
4: H18-N1-C2-C3 -159°; N1-C2-C3-C4 65°; C2-C3-C4-C5 -92°; C3-C4-C5-O6 -122°; C4-C5-O7-H25 -8°; hydrogen bond O7-H···N1 1.76 Å | 0.042
5: H18-N1-C2-C3 160°; N1-C2-C3-C4 -64°; C2-C3-C4-C5 98°; C3-C4-C5-O6 119°; C4-C5-O7-H25 4°; hydrogen bond O7-H···N1 1.78 Å | 0.063

**Cc1ccc(/C=C/[C@H]([SiH3])C=O)cc1**

1: C4-C5-C6-C7 -175°; C6-C7-C8-Si9 -89°; C7-C8-C10-O11 20° | 0.000
2: C4-C5-C6-C7 -171°; C6-C7-C8-Si9 -88°; C7-C8-C10-O11 20° | 0.002
3: C4-C5-C6-C7 -12°; C6-C7-C8-Si9 67°; C7-C8-C10-O11 -157° | 0.060
4: C4-C5-C6-C7 -11°; C6-C7-C8-Si9 -116°; C7-C8-C10-O11 121° | 0.080
5: C4-C5-C6-C7 -160°; C6-C7-C8-Si9 139°; C7-C8-C10-O11 -138° | 0.096

**Cc1ccc(/C=C\[C@H]([SiH3])C=O)cc1**

1: C4-C5-C6-C7 132°; C6-C7-C8-Si9 -102°; C7-C8-C10-O11 -149° | 0.000
2: C4-C5-C6-C7 136°; C6-C7-C8-Si9 -117°; C7-C8-C10-O11 -144° | 0.000
3: C4-C5-C6-C7 87°; C6-C7-C8-Si9 -101°; C7-C8-C10-O11 17° | 0.003
4: C4-C5-C6-C7 37°; C6-C7-C8-Si9 158°; C7-C8-C10-O11 -155° | 0.057

**C[C@H](CCCl)C(F)(F)F**

1: C1-C2-C3-C4 58°; C2-C3-C4-Cl5 60°; C1-C2-C6-F7 62° | 0.000
2: C1-C2-C3-C4 159°; C2-C3-C4-Cl5 -62°; C1-C2-C6-F7 -59° | 0.030
3: C1-C2-C3-C4 64°; C2-C3-C4-Cl5 176°; C1-C2-C6-F7 -58° | 0.053
4: C1-C2-C3-C4 -62°; C2-C3-C4-Cl5 173°; C1-C2-C6-F7 57° | 0.075
5: C1-C2-C3-C4 65°; C2-C3-C4-Cl5 -84°; C1-C2-C6-F7 -177° | 0.098

**N#CN(OC(F)(F)F)C(=O)O**

1: C2-N3-O4-C5 106°; N3-O4-C5-F6 -62°; C2-N3-C9-O10 158°; N3-C9-O11-H12 -177° | 0.000
2: C2-N3-O4-C5 -103°; N3-O4-C5-F6 61°; C2-N3-C9-O10 20°; N3-C9-O11-H12 -178° | 0.014
3: C2-N3-O4-C5 -109°; N3-O4-C5-F6 -118°; C2-N3-C9-O10 -169°; N3-C9-O11-H12 177° | 0.152